Electron affinities of radicals, computed (gas phase, 298.15 K, ±0.5 kcal/mol)

radical: anion; electron affinity (kcal/mol)
C[N]S(=O)(=O)CSC: C[N-]S(=O)(=O)CSC; 69.5
CNS(=O)(=O)[CH]SC: CNS(=O)(=O)[CH-]SC; 52.7
CSC1=C[N]C(C#N)=N1: CSc1c[n-]c(C#N)n1; 74.5
[C]#CN1CCOC(S)C1: [C-]#CN1CCOC(S)C1; 54.5
C#CN1CCOC([S])C1: C#CN1CCOC([S-])C1; 58.5
[O]C1CCCCC1O: [O-]C1CCCCC1O; 56.2
C[C]1CC(c2ccccc2)CCC1=O: C[C-]1CC(c2ccccc2)CCC1=O; 37.2
CC1CC(c2ccccc2)C[CH]C1=O: CC1CC(c2ccccc2)C[CH-]C1=O; 40.5
[C]#CCCC(Cl)C1CO1: [C-]#CCCC(Cl)C1CO1; 76.2